Conformers (computed, isolated molecules, atoms numbered as in the SMILES, hydrogens last, ±0.004 eV):

C=Cc1nc(S(=O)(=O)[C@@H]2CCC[C@@H]3CC[C@@H]3C2)ncc1F

conformer: shape | ΔE (eV)
1: C1-C2-C3-N4 0°; N4-C5-S6-O7 -106°; C5-S6-C9-C10 -64° | 0.000
2: C1-C2-C3-N4 1°; N4-C5-S6-O7 97°; C5-S6-C9-C10 56° | 0.056
3: C1-C2-C3-N4 -180°; N4-C5-S6-O7 147°; C5-S6-C9-C10 -174° | 0.058
4: C1-C2-C3-N4 1°; N4-C5-S6-O7 -6°; C5-S6-C9-C10 75° | 0.060
5: C1-C2-C3-N4 179°; N4-C5-S6-O7 35°; C5-S6-C9-C10 -64° | 0.063

C=Cc1nc(S(=O)(=O)[C@@H]2CCC[C@@H]3CC[C@H]3C2)ncc1F

1: C1-C2-C3-N4 1°; N4-C5-S6-O7 103°; C5-S6-C9-C10 -177° | 0.000
2: C1-C2-C3-N4 2°; N4-C5-S6-O7 -70°; C5-S6-C9-C10 -177° | 0.019
3: C1-C2-C3-N4 2°; N4-C5-S6-O7 74°; C5-S6-C9-C10 60° | 0.048
4: C1-C2-C3-N4 0°; N4-C5-S6-O7 17°; C5-S6-C9-C10 75° | 0.052
5: C1-C2-C3-N4 -177°; N4-C5-S6-O7 -73°; C5-S6-C9-C10 -176° | 0.069

C=Cc1nc(S(=O)(=O)[C@@H]2CCC[C@H]3CC[C@@H]3C2)ncc1F

1: C1-C2-C3-N4 -1°; N4-C5-S6-O7 32°; C5-S6-C9-C10 -64° | 0.000
2: C1-C2-C3-N4 -1°; N4-C5-S6-O7 -104°; C5-S6-C9-C10 -64° | 0.001
3: C1-C2-C3-N4 -1°; N4-C5-S6-O7 102°; C5-S6-C9-C10 -172° | 0.004
4: C1-C2-C3-N4 -3°; N4-C5-S6-O7 -162°; C5-S6-C9-C10 -64° | 0.026
5: C1-C2-C3-N4 1°; N4-C5-S6-O7 -32°; C5-S6-C9-C10 -168° | 0.039

C#C[C@@]1(Sc2nc([Si](C)(C)C)no2)CCSCC[C@@H]2CC[C@@H]21

1: C2-C3-S4-C5 54°; C3-S4-C5-N6 14°; N6-C7-Si8-C9 173° | 0.000
2: C2-C3-S4-C5 49°; C3-S4-C5-N6 29°; N6-C7-Si8-C9 -174° | 0.000
3: C2-C3-S4-C5 43°; C3-S4-C5-N6 64°; N6-C7-Si8-C9 74° | 0.019
4: C2-C3-S4-C5 -40°; C3-S4-C5-N6 -20°; N6-C7-Si8-C9 -178° | 0.137
5: C2-C3-S4-C5 124°; C3-S4-C5-N6 121°; N6-C7-Si8-C9 -177° | 0.178

C#C[C@@]1(Sc2nc([Si](C)(C)C)no2)CCSCC[C@@H]2CC[C@H]21

1: C2-C3-S4-C5 -175°; C3-S4-C5-N6 -7°; N6-C7-Si8-C9 52° | 0.000
2: C2-C3-S4-C5 59°; C3-S4-C5-N6 2°; N6-C7-Si8-C9 171° | 0.050
3: C2-C3-S4-C5 -174°; C3-S4-C5-N6 171°; N6-C7-Si8-C9 178° | 0.077
4: C2-C3-S4-C5 -171°; C3-S4-C5-N6 163°; N6-C7-Si8-C9 -67° | 0.078
5: C2-C3-S4-C5 50°; C3-S4-C5-N6 -162°; N6-C7-Si8-C9 62° | 0.099

C#C[C@@]1(Sc2nc([Si](C)(C)C)no2)CCSCC[C@H]2CC[C@@H]21

1: C2-C3-S4-C5 47°; C3-S4-C5-N6 48°; N6-C7-Si8-C9 67° | 0.000
2: C2-C3-S4-C5 57°; C3-S4-C5-N6 6°; N6-C7-Si8-C9 62° | 0.043
3: C2-C3-S4-C5 174°; C3-S4-C5-N6 5°; N6-C7-Si8-C9 58° | 0.051
4: C2-C3-S4-C5 173°; C3-S4-C5-N6 8°; N6-C7-Si8-C9 -173° | 0.053
5: C2-C3-S4-C5 50°; C3-S4-C5-N6 -161°; N6-C7-Si8-C9 -172° | 0.102